## Conformers (calculated, gas phase, atoms numbered as in the SMILES, hydrogens last, ±0.1 kcal/mol)

### CC(=O)NCSSCN

| conformer | shape | ΔE (kcal/mol) |
| --- | --- | --- |
| 1 | C1-C2-N4-C5 175°; C2-N4-C5-S6 -82°; N4-C5-S6-S7 155°; C5-S6-S7-C8 -91°; S6-S7-C8-N9 67°; hydrogen bond N9-H···O3 2.12 Å | 0.00 |
| 2 | C1-C2-N4-C5 170°; C2-N4-C5-S6 -104°; N4-C5-S6-S7 55°; C5-S6-S7-C8 84°; S6-S7-C8-N9 -58°; hydrogen bond N9-H···O3 2.16 Å | 0.55 |
| 3 | C1-C2-N4-C5 170°; C2-N4-C5-S6 -87°; N4-C5-S6-S7 -63°; C5-S6-S7-C8 -87°; S6-S7-C8-N9 -60° | 0.87 |
| 4 | C1-C2-N4-C5 24°; C2-N4-C5-S6 72°; N4-C5-S6-S7 54°; C5-S6-S7-C8 -94°; S6-S7-C8-N9 -60° | 1.99 |

### CC(=O)NCSSCNC(C)=O

| conformer | shape | ΔE (kcal/mol) |
| --- | --- | --- |
| 1 | C1-C2-N4-C5 -176°; C2-N4-C5-S6 82°; N4-C5-S6-S7 -152°; C5-S6-S7-C8 90°; S6-S7-C8-N9 -68°; hydrogen bond N9-H···O3 1.96 Å | 0.00 |
| 2 | C1-C2-N4-C5 -173°; C2-N4-C5-S6 88°; N4-C5-S6-S7 107°; C5-S6-S7-C8 -80°; S6-S7-C8-N9 -48°; hydrogen bond N4-H···O12 1.98 Å | 0.16 |
| 3 | C1-C2-N4-C5 169°; C2-N4-C5-S6 -105°; N4-C5-S6-S7 48°; C5-S6-S7-C8 80°; S6-S7-C8-N9 -108°; hydrogen bond N9-H···O3 1.98 Å | 0.16 |
| 4 | C1-C2-N4-C5 -172°; C2-N4-C5-S6 92°; N4-C5-S6-S7 109°; C5-S6-S7-C8 -80°; S6-S7-C8-N9 -47°; hydrogen bond N4-H···O12 1.96 Å | 0.18 |
| 5 | C1-C2-N4-C5 -169°; C2-N4-C5-S6 98°; N4-C5-S6-S7 -53°; C5-S6-S7-C8 -71°; S6-S7-C8-N9 -53° | 1.95 |

### CC(=O)NCSSCS(C)(=O)=O

| conformer | shape | ΔE (kcal/mol) |
| --- | --- | --- |
| 1 | C1-C2-N4-C5 175°; C2-N4-C5-S6 -80°; N4-C5-S6-S7 -84°; C5-S6-S7-C8 90°; S6-S7-C8-S9 -110°; hydrogen bond N4-H···O12 1.93 Å | 0.00 |
| 2 | C1-C2-N4-C5 -173°; C2-N4-C5-S6 79°; N4-C5-S6-S7 89°; C5-S6-S7-C8 -90°; S6-S7-C8-S9 107°; hydrogen bond N4-H···O12 1.94 Å | 0.06 |
| 3 | C1-C2-N4-C5 27°; C2-N4-C5-S6 66°; N4-C5-S6-S7 64°; C5-S6-S7-C8 -81°; S6-S7-C8-S9 124°; hydrogen bond N4-H···O12 1.91 Å | 2.14 |
| 4 | C1-C2-N4-C5 180°; C2-N4-C5-S6 -120°; N4-C5-S6-S7 60°; C5-S6-S7-C8 -112°; S6-S7-C8-S9 89°; hydrogen bond N4-H···O11 2.12 Å | 2.34 |
| 5 | C1-C2-N4-C5 -177°; C2-N4-C5-S6 83°; N4-C5-S6-S7 175°; C5-S6-S7-C8 96°; S6-S7-C8-S9 -70° | 3.90 |